Calculated bond dissociation enthalpy by substituent (isolated molecules, 298.15 K, ±3 kJ/mol)

{"substituent": "acetyl", "molecule": "CC(=O)OC(NC(=O)c1ccccc1)C(C)=O", "product": "CC(=O)O[C](NC(=O)c1ccccc1)C(C)=O + [H]", "bond_dissociation_enthalpy_kj_per_mol": 355.1}
{"substituent": "methoxycarbonyl", "molecule": "COC(=O)C(NC(=O)c1ccccc1)OC(C)=O", "product": "COC(=O)[C](NC(=O)c1ccccc1)OC(C)=O + [H]", "bond_dissociation_enthalpy_kj_per_mol": 371.6}
{"substituent": "ethynyl", "molecule": "C#CC(NC(=O)c1ccccc1)OC(C)=O", "product": "C#C[C](NC(=O)c1ccccc1)OC(C)=O + [H]", "bond_dissociation_enthalpy_kj_per_mol": 374.2}
{"substituent": "cyano", "molecule": "CC(=O)OC(C#N)NC(=O)c1ccccc1", "product": "CC(=O)O[C](C#N)NC(=O)c1ccccc1 + [H]", "bond_dissociation_enthalpy_kj_per_mol": 385.8}
{"substituent": "nitro", "molecule": "CC(=O)OC(NC(=O)c1ccccc1)[N+](=O)[O-]", "product": "CC(=O)O[C](NC(=O)c1ccccc1)[N+](=O)[O-] + [H]", "bond_dissociation_enthalpy_kj_per_mol": 387.2}
{"substituent": "carboxy", "molecule": "CC(=O)OC(NC(=O)c1ccccc1)C(=O)O", "product": "CC(=O)O[C](NC(=O)c1ccccc1)C(=O)O + [H]", "bond_dissociation_enthalpy_kj_per_mol": 387.4}
{"substituent": "amino", "molecule": "CC(=O)OC(N)NC(=O)c1ccccc1", "product": "CC(=O)O[C](N)NC(=O)c1ccccc1 + [H]", "bond_dissociation_enthalpy_kj_per_mol": 394.7}
{"substituent": "methylthio", "molecule": "CSC(NC(=O)c1ccccc1)OC(C)=O", "product": "CS[C](NC(=O)c1ccccc1)OC(C)=O + [H]", "bond_dissociation_enthalpy_kj_per_mol": 399.0}
{"substituent": "acetamido", "molecule": "CC(=O)NC(NC(=O)c1ccccc1)OC(C)=O", "product": "CC(=O)N[C](NC(=O)c1ccccc1)OC(C)=O + [H]", "bond_dissociation_enthalpy_kj_per_mol": 406.2}
{"substituent": "methylsulfonyl", "molecule": "CC(=O)OC(NC(=O)c1ccccc1)S(C)(=O)=O", "product": "CC(=O)O[C](NC(=O)c1ccccc1)S(C)(=O)=O + [H]", "bond_dissociation_enthalpy_kj_per_mol": 406.8}
{"substituent": "dimethylamino", "molecule": "CC(=O)OC(NC(=O)c1ccccc1)N(C)C", "product": "CC(=O)O[C](NC(=O)c1ccccc1)N(C)C + [H]", "bond_dissociation_enthalpy_kj_per_mol": 408.1}
{"substituent": "H", "molecule": "CC(=O)OCNC(=O)c1ccccc1", "product": "CC(=O)O[CH]NC(=O)c1ccccc1 + [H]", "bond_dissociation_enthalpy_kj_per_mol": 409.0}
{"substituent": "methoxy", "molecule": "COC(NC(=O)c1ccccc1)OC(C)=O", "product": "CO[C](NC(=O)c1ccccc1)OC(C)=O + [H]", "bond_dissociation_enthalpy_kj_per_mol": 412.2}
{"substituent": "isopropyl", "molecule": "CC(=O)OC(NC(=O)c1ccccc1)C(C)C", "product": "CC(=O)O[C](NC(=O)c1ccccc1)C(C)C + [H]", "bond_dissociation_enthalpy_kj_per_mol": 413.9}
{"substituent": "ethyl", "molecule": "CCC(NC(=O)c1ccccc1)OC(C)=O", "product": "CC[C](NC(=O)c1ccccc1)OC(C)=O + [H]", "bond_dissociation_enthalpy_kj_per_mol": 415.1}
{"substituent": "hydroxymethyl", "molecule": "CC(=O)OC(CO)NC(=O)c1ccccc1", "product": "CC(=O)O[C](CO)NC(=O)c1ccccc1 + [H]", "bond_dissociation_enthalpy_kj_per_mol": 416.0}
{"substituent": "tert-butyl", "molecule": "CC(=O)OC(NC(=O)c1ccccc1)C(C)(C)C", "product": "CC(=O)O[C](NC(=O)c1ccccc1)C(C)(C)C + [H]", "bond_dissociation_enthalpy_kj_per_mol": 418.4}
{"substituent": "chloro", "molecule": "CC(=O)OC(Cl)NC(=O)c1ccccc1", "product": "CC(=O)O[C](Cl)NC(=O)c1ccccc1 + [H]", "bond_dissociation_enthalpy_kj_per_mol": 418.5}
{"substituent": "bromo", "molecule": "CC(=O)OC(Br)NC(=O)c1ccccc1", "product": "CC(=O)O[C](Br)NC(=O)c1ccccc1 + [H]", "bond_dissociation_enthalpy_kj_per_mol": 420.9}
{"substituent": "trifluoromethyl", "molecule": "CC(=O)OC(NC(=O)c1ccccc1)C(F)(F)F", "product": "CC(=O)O[C](NC(=O)c1ccccc1)C(F)(F)F + [H]", "bond_dissociation_enthalpy_kj_per_mol": 420.9}